Bonds broken and formed (computed, isolated molecules, 298.15 K, bond dissociation enthalpies in kJ/mol, from a machine-learned potential, ±2 kJ/mol)

CCc1ccnc(OC)n1 + O → COc1nccc(C(C)O)n1 + [H][H]
Broken: C-H in CCc1ccnc(OC)n1 369, O-H in O 496
Formed: C-O in COc1nccc(C(C)O)n1 358, H-H in [H][H] 435
ΔH = 865 - 793 = 72 kJ/mol

CCc1ccnc([Si](C)(C)C)n1 + CCl → C[Si](C)(C)C + CCc1ccnc(Cl)n1
Broken: Si-C in CCc1ccnc([Si](C)(C)C)n1 409, C-Cl in CCl 350
Formed: Si-C in C[Si](C)(C)C 389, C-Cl in CCc1ccnc(Cl)n1 391
ΔH = 759 - 780 = -21 kJ/mol

CCc1nccc(-c2ccccc2)n1 + ClCl → Cl + ClCCc1nccc(-c2ccccc2)n1
Broken: H-C in CCc1nccc(-c2ccccc2)n1 427, Cl-Cl in ClCl 242
Formed: H-Cl in Cl 431, C-Cl in ClCCc1nccc(-c2ccccc2)n1 357
ΔH = 669 - 788 = -119 kJ/mol